Bond strengths, calculated (isolated molecules, 298.15 K, ±0.02 eV)

**CC(C)COCCCO**

| bond | radicals formed | bond dissociation enthalpy (eV) |
| --- | --- | --- |
| C-C | C[CH]C + [CH2]OCCCO | 3.744 |
| C-O | [CH2]C(C)C + [O]CCCO | 3.807 |
| C-O | CC(C)C[O] + [CH2]CCO | 3.818 |
| C-C | [CH2]OCC(C)C + [CH2]CO | 3.854 |
| C-C | [CH2]COCC(C)C + [CH2]O | 3.870 |
| C-C | [CH3] + C[CH]COCCCO | 3.886 |
| C-H | CC(C)COCC[CH]O + [H] | 4.053 |
| C-H | CC(C)CO[CH]CCO + [H] | 4.148 |
| C-H | CC(C)[CH]OCCCO + [H] | 4.173 |
| C-O | [CH2]CCOCC(C)C + [OH] | 4.174 |
| C-H | C[C](C)COCCCO + [H] | 4.221 |
| C-H | CC(C)COC[CH]CO + [H] | 4.379 |
| C-H | [CH2]C(C)COCCCO + [H] | 4.416 |
| O-H | CC(C)COCCC[O] + [H] | 4.598 |

**CSCC=CC(=O)CS**

| bond | radicals formed | bond dissociation enthalpy (eV) |
| --- | --- | --- |
| C-S | C[S] + [CH2]C=CC(=O)CS | 2.454 |
| C-S | [CH2]C(=O)C=CCSC + [SH] | 2.980 |
| C-S | [CH3] + O=C(C=CC[S])CS | 3.268 |
| C-C | CSCC=C[C]=O + [CH2]S | 3.327 |
| C-H | CS[CH]C=CC(=O)CS + [H] | 3.402 |
| C-H | CSCC=CC(=O)[CH]S + [H] | 3.538 |
| S-H | CSCC=CC(=O)C[S] + [H] | 3.797 |
| C-H | [CH2]SCC=CC(=O)CS + [H] | 4.093 |
| C-C | [CH2]SC + [CH]=CC(=O)CS | 4.116 |
| C-C | [CH]=CCSC + O=[C]CS | 4.216 |
| C-H | CSC[C]=CC(=O)CS + [H] | 4.708 |
| C-H | CSCC=[C]C(=O)CS + [H] | 4.752 |